# Calculated bond lengths and angles (isolated molecules, atoms numbered as in the SMILES, hydrogens last)

## C=C(/C=C\P(C)C)P(C)C

| bond | length (Å) |
| --- | --- |
| C1=C2 | 1.340 |
| C2-C3 | 1.472 |
| C3=C4 | 1.344 |
| C4-P5 | 1.819 |
| P5-C6 | 1.843 |
| P5-C7 | 1.840 |
| C2-P8 | 1.826 |
| P8-C9 | 1.840 |
| P8-C10 | 1.832 |

| angle | value (degrees) |
| --- | --- |
| C1-C2-C3 | 121.4 |
| C1-C2-P8 | 124.4 |
| C3-C2-P8 | 114.1 |
| C2-C3-C4 | 125.6 |
| C3-C4-P5 | 125.8 |
| C4-P5-C6 | 100.0 |
| C4-P5-C7 | 97.7 |
| C6-P5-C7 | 97.8 |
| C2-P8-C9 | 98.6 |
| C2-P8-C10 | 101.7 |
| C9-P8-C10 | 99.4 |

## C=C(/C=C/P(C)C)[S@@](C)=O

| bond | length (Å) |
| --- | --- |
| C1=C2 | 1.336 |
| C2-C3 | 1.459 |
| C3=C4 | 1.343 |
| C4-P5 | 1.814 |
| P5-C6 | 1.840 |
| P5-C7 | 1.839 |
| C2-S8 | 1.800 |
| S8-C9 | 1.801 |
| S8=O10 | 1.481 |

| angle | value (degrees) |
| --- | --- |
| C1-C2-C3 | 124.3 |
| C1-C2-S8 | 116.4 |
| C3-C2-S8 | 119.2 |
| C2-C3-C4 | 126.0 |
| C3-C4-P5 | 121.7 |
| C4-P5-C6 | 98.6 |
| C4-P5-C7 | 98.9 |
| C6-P5-C7 | 98.3 |
| C2-S8-C9 | 95.7 |
| C2-S8-O10 | 107.0 |
| C9-S8-O10 | 106.1 |

## C=C(/C=C\P(C)C)[S@@](C)=O

| bond | length (Å) |
| --- | --- |
| C1=C2 | 1.338 |
| C2-C3 | 1.461 |
| C3=C4 | 1.346 |
| C4-P5 | 1.823 |
| P5-C6 | 1.837 |
| P5-C7 | 1.839 |
| C2-S8 | 1.804 |
| S8-C9 | 1.799 |
| S8=O10 | 1.482 |

| angle | value (degrees) |
| --- | --- |
| C1-C2-C3 | 122.5 |
| C1-C2-S8 | 115.3 |
| C3-C2-S8 | 122.1 |
| C2-C3-C4 | 130.3 |
| C3-C4-P5 | 129.6 |
| C4-P5-C6 | 97.8 |
| C4-P5-C7 | 100.1 |
| C6-P5-C7 | 99.2 |
| C2-S8-C9 | 95.5 |
| C2-S8-O10 | 106.6 |
| C9-S8-O10 | 106.1 |

## C=C(/C=C/P(C)C)c1ccc(N)cc1

| bond | length (Å) |
| --- | --- |
| C1=C2 | 1.345 |
| C2-C3 | 1.466 |
| C3=C4 | 1.342 |
| C4-P5 | 1.812 |
| P5-C6 | 1.841 |
| P5-C7 | 1.840 |
| C2-C8 | 1.482 |
| C8:C9 | 1.395 |
| C9:C10 | 1.388 |
| C10:C11 | 1.395 |
| C11-N12 | 1.397 |
| C11:C13 | 1.397 |
| C13:C14 | 1.387 |
| C14:C8 | 1.397 |

| angle | value (degrees) |
| --- | --- |
| C1-C2-C3 | 119.1 |
| C1-C2-C8 | 120.7 |
| C3-C2-C8 | 120.2 |
| C2-C3-C4 | 126.2 |
| C3-C4-P5 | 121.8 |
| C4-P5-C6 | 98.6 |
| C4-P5-C7 | 99.0 |
| C6-P5-C7 | 98.2 |
| C2-C8-C9 | 120.6 |
| C2-C8-C14 | 121.5 |
| C9-C8-C14 | 117.8 |
| C8-C9-C10 | 121.4 |
| C9-C10-C11 | 120.5 |
| C10-C11-N12 | 120.7 |